Enthalpies of homolysis, calculated (isolated molecules, 298.15 K, some bonds left out, ±0.5 kcal/mol)

CP(C)C1(N)CCC2(C)CCCCC2O1

bond: radicals formed | enthalpy of homolysis (kcal/mol)
- C-H: [CH2]C12CCCCC1OC(N)(P(C)C)CC2 + [H] (hydrogen atom) | 100.7
- C-H: CP(C)C1(N)CCC2(C)CCC[CH]C2O1 + [H] (hydrogen atom) | 99.9
- C-H: CP(C)C1(N)CCC2(C)CC[CH]CC2O1 + [H] (hydrogen atom) | 98.9
- C-H: CP(C)C1(N)CCC2(C)[CH]CCCC2O1 + [H] (hydrogen atom) | 98.8
- C-H: CP(C)C1(N)C[CH]C2(C)CCCCC2O1 + [H] (hydrogen atom) | 98.7
- C-H: CP(C)C1(N)CCC2(C)C[CH]CCC2O1 + [H] (hydrogen atom) | 98.3
- N-H: CP(C)C1([NH])CCC2(C)CCCCC2O1 + [H] (hydrogen atom) | 98.2
- C-H: [CH2]P(C)C1(N)CCC2(C)CCCCC2O1 + [H] (hydrogen atom) | 97.5
- C-H: CP(C)C1(N)[CH]CC2(C)CCCCC2O1 + [H] (hydrogen atom) | 97.4
- C-H: CP(C)C1(N)CCC2(C)CCCC[C]2O1 + [H] (hydrogen atom) | 93.9
- C-C: CP(C)C1(N)CC[C]2CCCCC2O1 + [CH3] (methyl radical) | 87.0
- C-N: CP(C)[C]1CCC2(C)CCCCC2O1 + [NH2] (amino radical) | 83.0
- C-P: [CH3] (methyl radical) + C[P]C1(N)CCC2(C)CCCCC2O1 | 74.4
- C-P: C[P]C + CC12CCCCC1O[C](N)CC2 | 64.3

CP(C)C1(NN)CCCOC1

- C-H: CP(C)C1(NN)C[CH]COC1 + [H] (hydrogen atom) | 100.2
- C-H: CP(C)C1(NN)[CH]CCOC1 + [H] (hydrogen atom) | 98.2
- C-H: CP(C)C1(NN)[CH]OCCC1 + [H] (hydrogen atom) | 97.4
- C-H: CP(C)C1(NN)CC[CH]OC1 + [H] (hydrogen atom) | 96.3
- C-H: [CH2]P(C)C1(NN)CCCOC1 + [H] (hydrogen atom) | 95.9
- N-H: CP(C)C1(N[NH])CCCOC1 + [H] (hydrogen atom) | 80.5
- N-H: CP(C)C1([N]N)CCCOC1 + [H] (hydrogen atom) | 79.4
- C-P: [CH3] (methyl radical) + C[P]C1(NN)CCCOC1 | 73.6
- C-P: C[P]C + NN[C]1CCCOC1 | 63.8
- C-N: CP(C)[C]1CCCOC1 + [NH]N | 61.9
- N-N: CP(C)C1([NH])CCCOC1 + [NH2] (amino radical) | 60.4

CP(C)C1(S)CC1[N+](=O)[O-]

- C-H: CP(C)C1(S)[CH]C1[N+](=O)[O-] + [H] (hydrogen atom) | 109.7
- C-H: CP(C)C1(S)C[C]1[N+](=O)[O-] + [H] (hydrogen atom) | 107.4
- C-H: [CH2]P(C)C1(S)CC1[N+](=O)[O-] + [H] (hydrogen atom) | 98.7
- S-H: CP(C)C1([S])CC1[N+](=O)[O-] + [H] (hydrogen atom) | 85.1
- C-P: C[P]C + O=[N+]([O-])C1C[C]1S | 75.1
- C-P: [CH3] (methyl radical) + C[P]C1(S)CC1[N+](=O)[O-] | 74.4
- C-S: CP(C)[C]1CC1[N+](=O)[O-] + [SH] (sulfanyl radical) | 74.1

CP(C)C1(S)CCC(F)(S)OC1(O)S(C)(=O)=O

- C-F: CP(C)C1(S)CC[C](S)OC1(O)S(C)(=O)=O + [F] (fluorine atom) | 112.7
- C-H: [CH2]S(=O)(=O)C1(O)OC(F)(S)CCC1(S)P(C)C + [H] (hydrogen atom) | 105.6
- C-H: [CH2]P(C)C1(S)CCC(F)(S)OC1(O)S(C)(=O)=O + [H] (hydrogen atom) | 98.2
- C-H: CP(C)C1(S)[CH]CC(F)(S)OC1(O)S(C)(=O)=O + [H] (hydrogen atom) | 97.0
- S-H: CP(C)C1(S)CCC(F)([S])OC1(O)S(C)(=O)=O + [H] (hydrogen atom) | 89.8
- S-H: CP(C)C1([S])CCC(F)(S)OC1(O)S(C)(=O)=O + [H] (hydrogen atom) | 87.3
- C-P: [CH3] (methyl radical) + C[P]C1(S)CCC(F)(S)OC1(O)S(C)(=O)=O | 73.1
- C-S: CP(C)C1(S)CC[C](F)OC1(O)S(C)(=O)=O + [SH] (sulfanyl radical) | 72.7

CP(C)C1(S)CCCCC1

- C-H: CP(C)C1(S)CC[CH]CC1 + [H] (hydrogen atom) | 99.0
- C-H: CP(C)C1(S)C[CH]CCC1 + [H] (hydrogen atom) | 98.4
- C-H: CP(C)C1(S)[CH]CCCC1 + [H] (hydrogen atom) | 97.8
- C-H: [CH2]P(C)C1(S)CCCCC1 + [H] (hydrogen atom) | 96.8
- S-H: CP(C)C1([S])CCCCC1 + [H] (hydrogen atom) | 84.2
- C-P: [CH3] (methyl radical) + C[P]C1(S)CCCCC1 | 72.8
- C-S: CP(C)[C]1CCCCC1 + [SH] (sulfanyl radical) | 69.5
- C-P: C[P]C + S[C]1CCCCC1 | 64.7